## Tautomeric equilibria, computed (gas phase, 298.15 K, from a machine-learned potential, ±3 kJ/mol)

| tautomer A | tautomer B | ΔH (A to B) (kJ/mol) | ΔG (A to B) (kJ/mol) |
| --- | --- | --- | --- |
| CC(=O)c1ccc2ccc(C3CC3)nc2c1 | C=C(O)c1ccc2ccc(C3CC3)nc2c1 | 53.7 | 55.2 |
| CC(=O)c1ccc2ccc(C=O)cc2n1 | C=C(O)c1ccc2ccc(C=O)cc2n1 | 32.2 | 35.8 |
| CC(=O)c1ccc2ccc(C=O)nc2c1 | C=C(O)c1ccc2ccc(C=O)nc2c1 | 51.7 | 53.1 |